Enthalpies of isomers (calculated, isolated molecules, 298.15 K, ±0.01 eV)

**C11H11F5O2**

isomer: ΔH relative to the lowest isomer listed (eV)
- O[C@H](C(F)F)[C@@H](O)Cc1ccc(C(F)(F)F)cc1: 0.037
- O[C@@H](Cc1ccc(C(F)(F)F)cc1)[C@@H](O)C(F)F: 0.000

**C8H18OSi2**

- C=C([SiH3])CO/C=C\[Si](C)(C)C: 0.049
- C=C([SiH3])CO/C=C/[Si](C)(C)C: 0.000

**C10H20N2OSi**

- C=C[C@@H](N/C=C/NC(C)=O)[Si](C)(C)C: 0.085
- C=C[C@@H](N/C=C\NC(C)=O)[Si](C)(C)C: 0.000